## Calculated proton affinities (gas phase, 298.15 K, from a machine-learned potential, ±2 kJ/mol)

### CS(=O)(=O)CCCS

ion formed,atom,proton affinity (kJ/mol)
CS(=O)(=[OH+])CCCS,O,845
CS(=O)(=O)CCC[SH2+],S,842

### O=C(OCBr)c1cccc(Cc2ccccc2)c1

ion formed,atom,proton affinity (kJ/mol)
[OH+]=C(OCBr)c1cccc(Cc2ccccc2)c1,O,845

### CC(=C=O)N(C)C

ion formed,atom,proton affinity (kJ/mol)
CC(=C=O)[NH+](C)C,N,918
CC(=C=[OH+])N(C)C,O,810

### OOC1CCCC(O)C1

ion formed,atom,proton affinity (kJ/mol)
OOC1CCCC([OH2+])C1,O,862

### CC(=O)C1CCC(=O)C(O)C1

ion formed,atom,proton affinity (kJ/mol)
CC(=O)C1CCC(=[OH+])C(O)C1,O,837
CC(=[OH+])C1CCC(=O)C(O)C1,O,808

### O=Cc1ncccc1C(F)(F)F

ion formed,atom,proton affinity (kJ/mol)
O=Cc1[nH+]cccc1C(F)(F)F,N,894
[OH+]=Cc1ncccc1C(F)(F)F,O,791

### CCOC(=O)c1cccc(C(C)C)c1

ion formed,atom,proton affinity (kJ/mol)
CCOC(=[OH+])c1cccc(C(C)C)c1,O,868
CC[OH+]C(=O)c1cccc(C(C)C)c1,O,779